Reaction enthalpies from bond strengths, calculated (isolated molecules, 298.15 K, bond dissociation enthalpies in kJ/mol, from a machine-learned potential, ±3 kJ/mol)

COc1ccc(C=NOC(=O)CC(F)(F)F)cc1 + chlorine, ClCl -> hydrogen chloride, Cl + O=C(CC(F)(F)F)ON=Cc1ccc(OCCl)cc1: ΔH -122.8 kJ/mol
  broken: H-C in COc1ccc(C=NOC(=O)CC(F)(F)F)cc1 411.1, Cl-Cl in chlorine, ClCl 242.0
  formed: H-Cl in hydrogen chloride, Cl 431.1, C-Cl in O=C(CC(F)(F)F)ON=Cc1ccc(OCCl)cc1 344.8